**Calculated enthalpies of isomers (isolated molecules, 298.15 K)**

**C10H10O2 (±0.5 kcal/mol)**

isomer: ΔH relative to the lowest isomer listed (kcal/mol)
- Cc1ccc(CC(=O)C=O)cc1: 1.8
- O=CCCc1cccc(C=O)c1: 0.0

**C7H15BN2O4 (±0.2 kcal/mol)**

- O/N=C\[C@H]1CCOCN[C@@H](B(O)O)C1: 1.3
- O/N=C\[C@H]1CCOCN[C@H](B(O)O)C1: 0.7
- O/N=C/[C@H]1CCOCN[C@H](B(O)O)C1: 0.0

**C7H10BrNO2 (±0.2 kcal/mol)**

- C=CO[C@H](Br)/C=C/NC(C)=O: 0.9
- C=CO[C@H](Br)/C=C\NC(C)=O: 0.0